# Bond dissociation enthalpies (calculated, isolated molecules, 298.15 K, some bonds left out, machine-learned potential, ±0.5 kcal/mol)

## CC(=O)NCOC(=O)C(N)S

bond	radicals formed	bond dissociation enthalpy (kcal/mol)
C-C	methyl radical ([CH3]) + NC(S)C(=O)OCN[C]=O	89.5
C-N	acetyl radical (C[C]=O) + [NH]COC(=O)C(N)S	96.0
C-N	CC([NH])=O + [CH2]OC(=O)C(N)S	98.0
C-O	CC(=O)NC[O] + NC(S)[C]=O	99.7
C-C	CC(=O)NCO[C]=O + N[CH]S	81.3
C-N	CC(=O)NCOC(=O)[CH]S + amino radical ([NH2])	70.0
C-S	CC(=O)NCOC(=O)[CH]N + sulfanyl radical ([SH])	52.9
C-H	[CH2]C(=O)NCOC(=O)C(N)S + hydrogen atom ([H])	96.9
N-H	CC(=O)[N]COC(=O)C(N)S + hydrogen atom ([H])	108.6
C-H	CC(=O)N[CH]OC(=O)C(N)S + hydrogen atom ([H])	97.0
C-H	CC(=O)NCOC(=O)[C](N)S + hydrogen atom ([H])	80.1
N-H	CC(=O)NCOC(=O)C([NH])S + hydrogen atom ([H])	101.3
S-H	CC(=O)NCOC(=O)C(N)[S] + hydrogen atom ([H])	88.6

## COCc1ccc(COC)o1

bond	radicals formed	bond dissociation enthalpy (kcal/mol)
C-O	methyl radical ([CH3]) + COCc1ccc(C[O])o1	84.2
C-O	methoxy radical (C[O]) + [CH2]c1ccc(COC)o1	68.6
C-C	[CH2]OC + COCc1cc[c]o1	107.1
C-H	[CH2]OCc1ccc(COC)o1 + hydrogen atom ([H])	96.5
C-H	CO[CH]c1ccc(COC)o1 + hydrogen atom ([H])	83.1
C-H	COCc1[c]cc(COC)o1 + hydrogen atom ([H])	119.8

## CC(=O)c1ccncc1CO

bond	radicals formed	bond dissociation enthalpy (kcal/mol)
C-C	methyl radical ([CH3]) + O=[C]c1ccncc1CO	86.2
C-C	acetyl radical (C[C]=O) + OCc1[c]ccnc1	97.2
C-C	CC(=O)c1[c]cncc1 + [CH2]O	99.6
C-O	[CH2]c1cnccc1C(C)=O + hydroxyl radical ([OH])	83.3
C-H	[CH2]C(=O)c1ccncc1CO + hydrogen atom ([H])	95.8
C-H	CC(=O)c1[c]cncc1CO + hydrogen atom ([H])	111.9
C-H	CC(=O)c1c[c]ncc1CO + hydrogen atom ([H])	107.8
C-H	CC(=O)c1ccn[c]c1CO + hydrogen atom ([H])	107.9
C-H	CC(=O)c1ccncc1[CH]O + hydrogen atom ([H])	76.3
O-H	CC(=O)c1ccncc1C[O] + hydrogen atom ([H])	107.1

## Nc1cc(Cl)cc(-c2ccccc2)c1

bond	radicals formed	bond dissociation enthalpy (kcal/mol)
C-N	amino radical ([NH2]) + Clc1c[c]cc(-c2ccccc2)c1	104.6
C-Cl	Nc1c[c]cc(-c2ccccc2)c1 + chlorine atom ([Cl])	97.0
C-C	Nc1c[c]cc(Cl)c1 + phenyl radical ([c]1ccccc1)	118.1
N-H	[NH]c1cc(Cl)cc(-c2ccccc2)c1 + hydrogen atom ([H])	92.0
C-H	Nc1[c]c(Cl)cc(-c2ccccc2)c1 + hydrogen atom ([H])	115.3
C-H	Nc1cc(Cl)[c]c(-c2ccccc2)c1 + hydrogen atom ([H])	115.3
C-H	Nc1cc(Cl)cc(-c2[c]cccc2)c1 + hydrogen atom ([H])	112.5
C-H	Nc1cc(Cl)cc(-c2c[c]ccc2)c1 + hydrogen atom ([H])	112.6
C-H	Nc1cc(Cl)cc(-c2cc[c]cc2)c1 + hydrogen atom ([H])	113.0
C-H	Nc1[c]c(-c2ccccc2)cc(Cl)c1 + hydrogen atom ([H])	113.8

## CO[SiH2]c1ccc(Cl)cc1

bond	radicals formed	bond dissociation enthalpy (kcal/mol)
C-O	methyl radical ([CH3]) + [O][SiH2]c1ccc(Cl)cc1	94.3
O-Si	methoxy radical (C[O]) + [SiH2]c1ccc(Cl)cc1	113.3
C-Si	CO[SiH2] + Clc1cc[c]cc1	102.5
C-Cl	CO[SiH2]c1cc[c]cc1 + chlorine atom ([Cl])	96.8
C-H	[CH2]O[SiH2]c1ccc(Cl)cc1 + hydrogen atom ([H])	96.9
Si-H	CO[SiH]c1ccc(Cl)cc1 + hydrogen atom ([H])	92.6
C-H	CO[SiH2]c1[c]cc(Cl)cc1 + hydrogen atom ([H])	111.6
C-H	CO[SiH2]c1c[c]c(Cl)cc1 + hydrogen atom ([H])	114.2

## CC(F)(F)c1nc(Br)no1

bond	radicals formed	bond dissociation enthalpy (kcal/mol)
C-C	methyl radical ([CH3]) + F[C](F)c1nc(Br)no1	92.3
C-F	C[C](F)c1nc(Br)no1 + fluorine atom ([F])	106.2
C-C	C[C](F)F + Brc1n[c]on1	108.3
C-Br	CC(F)(F)c1n[c]no1 + bromine atom ([Br])	84.2
C-H	[CH2]C(F)(F)c1nc(Br)no1 + hydrogen atom ([H])	105.3